Tautomeric equilibria (computed, gas phase, 298.15 K, machine-learned potential, ±0.03 eV):

tautomer A: tautomer B; ΔH (A to B) (eV); ΔG (A to B) (eV); B at equilibrium (%)
CS(=O)(=O)CCC(C=C(N)O)S(C)(=O)=O: CS(=O)(=O)CCC(CC(N)=O)S(C)(=O)=O; -0.856; -0.844; >99
CS(=O)(=O)CCC(CC(=N)O)S(C)(=O)=O: CS(=O)(=O)CCC(CC(N)=O)S(C)(=O)=O; -0.656; -0.649; >99
CS(=O)(=O)CCC(C=[N+]([O-])O)C(F)(F)F: CS(=O)(=O)CCC(C[N+](=O)[O-])C(F)(F)F; -0.463; -0.446; >99
C=C(O)OCCC(COC(=C)O)SC: CSC(CCOC(C)=O)COC(C)=O; -2.340; -2.376; >99
C=C(O)OCC(CCOC(C)=O)SC: CSC(CCOC(C)=O)COC(C)=O; -1.120; -1.193; >99
C=C(O)OCCC(COC(C)=O)SC: CSC(CCOC(C)=O)COC(C)=O; -1.080; -1.105; >99